Calculated bond dissociation enthalpy by substituent (gas phase, 298.15 K, ±0.5 kcal/mol):

| substituent | molecule | product | bond dissociation enthalpy (kcal/mol) |
| --- | --- | --- | --- |
| H | CCCNC(=O)NC | CCC[NH] + CN[C]=O | 93.5 |
| isopropyl | CCCNC(=O)NCC(C)C | CCC[NH] + CC(C)CN[C]=O | 93.6 |
| amino | CCCNC(=O)NCN | CCC[NH] + NCN[C]=O | 93.9 |
| methoxycarbonyl | CCCNC(=O)NCC(=O)OC | CCC[NH] + COC(=O)CN[C]=O | 94.5 |
| fluoro | CCCNC(=O)NCF | CCC[NH] + O=[C]NCF | 95.9 |